## Reaction thermochemistry, computed (isolated molecules, 298.15 K, ±0.7 kcal/mol)

reaction	type	reaction enthalpy (kcal/mol)	ΔG (kcal/mol)
FC(F)C1CNCSC1 + ClCl = FC(F)(Cl)C1CNCSC1 + Cl	chlorination of a saturated carbon	-30.5	-29.4
FC(F)C1CNCSC1 + C = CC1CNCSC1 + FCF	exchange of groups with methane	7.6	5.9
FC(F)C1CNCSC1 + ClCl = FC(F)C1CNCSC1Cl + Cl	chlorination of a saturated carbon	-25.4	-24.8
FC(F)C1CNCSC1 + OO = O=S1CNCC(C(F)F)C1 + O	oxidation of the sulfur atom with hydrogen peroxide	-53.0	-51.4
CSC1CCN(F)C(=O)C1 + ClCl = CSC1CC(=O)N(F)CC1Cl + Cl	chlorination of a saturated carbon	-28.3	-27.8
CSC1CCN(F)C(=O)C1 + ClCl = O=C1CC(SCCl)CCN1F + Cl	chlorination of a saturated carbon	-27.3	-26.3
CSC1CCN(F)C(=O)C1 + OO = CS(=O)C1CCN(F)C(=O)C1 + O	oxidation of the sulfur atom with hydrogen peroxide	-51.9	-50.6
CC(C)(C)CS(=O)(=O)NCC(N)=O + ClCl = CC(C)(CCl)CS(=O)(=O)NCC(N)=O + Cl	chlorination of a saturated carbon	-28.8	-27.7
CC(C)(C)CS(=O)(=O)NCC(N)=O + O = CC(C)(C)CS(=O)(=O)NCC(=O)O + N	hydrolysis of the C(=O)-N bond	2.5	2.3
CC(C)(C)CS(=O)(=O)NCC(N)=O + C = CC(C)C + CCS(=O)(=O)NCC(N)=O	exchange of groups with methane	3.4	1.0
CC(C)(C)CS(=O)(=O)NCC(N)=O + C = CC(N)=O + CNS(=O)(=O)CC(C)(C)C	exchange of groups with methane	4.9	0.7
CC(C)c1ccc(O)nc1 + C = CCC + Cc1ccc(O)nc1	exchange of groups with methane	3.9	1.7
CC(C)c1ccc(O)nc1 + O[N+](=O)[O-] = CC(C)c1cnc(O)cc1[N+](=O)[O-] + O	nitration of the aromatic ring with nitric acid	-25.1	-23.6
CC(C)c1ccc(O)nc1 + ClCl = CC(CCl)c1ccc(O)nc1 + Cl	chlorination of a saturated carbon	-28.5	-28.1
CC(C)c1ccc(O)nc1 + O[N+](=O)[O-] = CC(C)c1cnc(O)c([N+](=O)[O-])c1 + O	nitration of the aromatic ring with nitric acid	-27.9	-26.1
C=Cc1ncccc1NC(C)=O + BrBr = CC(=O)Nc1cccnc1C(Br)CBr	addition of bromine to the C=C bond	-28.9	-17.0
C=Cc1ncccc1NC(C)=O + ClCl = C=Cc1nc(Cl)ccc1NC(C)=O + Cl	chlorination of the aromatic ring	-30.8	-30.3
C=Cc1ncccc1NC(C)=O + ClCl = C=Cc1nccc(Cl)c1NC(C)=O + Cl	chlorination of the aromatic ring	-27.8	-27.2
C=Cc1ncccc1NC(C)=O + ClCl = C=Cc1ncccc1NC(=O)CCl + Cl	chlorination of a saturated carbon	-27.0	-25.8
CC(=O)C(O)OC(F)(F)F + C#N = CC(O)(C#N)C(O)OC(F)(F)F	addition of hydrogen cyanide to the carbonyl group	-10.8	1.1
CC(=O)C(O)OC(F)(F)F + NO = CC(=NO)C(O)OC(F)(F)F + O	oxime formation	-11.5	-9.9
CC(=O)C(O)OC(F)(F)F + O = CC(O)(O)C(O)OC(F)(F)F	hydration of the carbonyl group	-8.3	4.0
CC(=O)C(O)OC(F)(F)F + [H][H] = CC(O)C(O)OC(F)(F)F	hydrogenation of the C=O bond	-18.3	-8.8
CC(C)(C)COC(=N)CCC#N + C = CC + CC(C)COC(=N)CCC#N	exchange of groups with methane	5.4	3.9
CC(C)(C)COC(=N)CCC#N + C = CC#N + CCC(=N)OCC(C)(C)C	exchange of groups with methane	0.5	-0.6
CC(C)(C)COC(=N)CCC#N + [H][H] = CC(C)(C)COC(N)CCC#N	hydrogenation of the C=N bond	-14.4	-5.3
CC(C)(C)COC(=N)CCC#N + ClCl = CC(C)(C)COC(=N)CC(Cl)C#N + Cl	chlorination of a saturated carbon	-23.7	-22.6
CCOC#CC1CO1 + C = CC + COC#CC1CO1	exchange of groups with methane	6.4	5.4
CCOC#CC1CO1 + ClCl = ClCCOC#CC1CO1 + Cl	chlorination of a saturated carbon	-26.3	-25.7
CCOC#CC1CO1 + [H][H] = CCOC=CC1CO1	hydrogenation of the C#C bond to C=C	-52.1	-42.2
CCOC#CC1CO1 + C = C#COCC + CC1CO1	exchange of groups with methane	2.8	1.3